Computed geometry and vibrations (gas phase, Å, at the energy minimum)

CCc1cc(OC(C)=O)cc(C2CC2)c1, C13H16O2

Harmonic vibrations (cm^-1): 22, 24, 52, 55, 82, 84, 131, 158, 170, 214, 269, 288, 302, 334, 354, 371, 465, 514, 543, 576, 584, 612, 633, 711, 725, 790, 794, 830, 859, 865, 879, 887, 913, 935, 951, 980, 1017, 1021, 1039, 1053, 1070, 1074, 1077, 1092, 1107, 1132, 1167, 1188, 1207, 1230, 1253, 1264, 1292, 1315, 1342, 1362, 1408, 1411, 1416, 1477, 1480, 1484, 1488, 1496, 1503, 1505, 1516, 1523, 1643, 1663, 1820, 3037, 3044, 3067, 3085, 3117, 3119, 3142, 3144, 3147, 3161, 3173, 3183, 3190, 3200, 3231, 3244
Zero-point energy: 684.1 kJ/mol
Entropy at 298.15 K (vibrations below 60 cm^-1 counted as 60): 523.4 J/(mol K)
Rotational constants (GHz): 0.605, 0.473, 0.287

31
CCc1cc(OC(C)=O)cc(C2CC2)c1 C13H16O2
H 0.35 -2.98 2.88
C 1.49 -0.57 0.22
H -3.70 2.66 0.59
H -3.25 0.18 -1.22
C 1.65 -1.26 2.63
H -4.58 0.38 0.01
C -2.53 0.78 0.79
H 3.09 0.36 -3.94
H -0.87 -0.27 2.62
C 2.17 0.93 -4.06
C 1.52 1.14 -2.73
H 2.72 -1.07 2.51
C 0.90 -0.66 1.48
H 1.34 -0.78 3.56
C -0.55 0.38 -0.69
H -1.07 0.78 -1.54
H 2.51 -0.90 0.05
C -3.58 0.63 -0.29
C -1.15 0.31 0.57
C 1.41 -2.77 2.73
O 1.37 -0.06 -2.09
H 1.72 -3.27 1.81
C -0.41 -0.21 1.64
H 1.50 0.34 -4.70
H -2.36 2.46 -0.63
H 2.37 1.89 -4.52
C -3.05 1.99 0.06
H 1.97 -3.20 3.56
H -2.89 0.65 1.81
O 1.17 2.19 -2.28
C 0.76 -0.06 -0.84

CC(=O)[C@@H](CC(F)F)C(=O)O, C6H8F2O3

Harmonic vibrations (cm^-1): 45, 47, 69, 87, 126, 159, 172, 232, 242, 340, 399, 455, 514, 522, 580, 598, 633, 706, 724, 821, 904, 947, 960, 988, 1063, 1086, 1120, 1162, 1167, 1190, 1251, 1281, 1337, 1369, 1396, 1400, 1418, 1422, 1475, 1478, 1486, 1785, 1828, 3047, 3074, 3085, 3118, 3122, 3138, 3169, 3772
Zero-point energy: 373.9 kJ/mol
Entropy at 298.15 K (vibrations below 60 cm^-1 counted as 60): 449.3 J/(mol K)
Rotational constants (GHz): 1.431, 0.851, 0.666

19
CC(=O)[C@@H](CC(F)F)C(=O)O C6H8F2O3
F 0.65 -0.74 2.26
O -2.03 -0.12 0.52
H -0.76 1.17 -3.22
H 1.02 0.60 -0.30
C -0.87 1.93 0.90
C 0.15 -0.05 -0.42
C 0.47 -1.47 0.03
C 1.27 -1.48 1.30
H -0.04 1.93 1.62
H -1.78 2.25 1.39
H 1.04 -1.99 -0.74
C -1.03 0.54 0.37
C -0.21 -0.03 -1.89
H -0.60 2.60 0.09
H -0.46 -2.01 0.18
H 1.43 -2.48 1.71
O -0.23 -0.97 -2.63
O -0.52 1.23 -2.28
F 2.49 -0.90 1.10

O=C([C@@H]1CC[C@@H]2CCOCS[C@@H]2C1)[C@@]12NCN[C@H]1COCO2, C15H24N2O4S

Harmonic vibrations (cm^-1): 13, 26, 59, 73, 94, 104, 138, 151, 158, 181, 211, 224, 235, 250, 271, 298, 312, 351, 355, 382, 390, 399, 399, 444, 455, 476, 512, 527, 557, 560, 574, 600, 681, 687, 709, 722, 728, 782, 797, 824, 844, 872, 905, 923, 932, 935, 951, 960, 971, 977, 1002, 1005, 1020, 1027, 1033, 1053, 1066, 1089, 1092, 1104, 1123, 1132, 1142, 1149, 1153, 1163, 1183, 1188, 1211, 1212, 1223, 1229, 1253, 1262, 1271, 1279, 1284, 1300, 1312, 1316, 1331, 1334, 1337, 1340, 1341, 1348, 1363, 1373, 1379, 1385, 1388, 1395, 1403, 1413, 1416, 1428, 1452, 1467, 1474, 1482, 1484, 1493, 1505, 1512, 1515, 1526, 1530, 1742, 2981, 2982, 2996, 2997, 3001, 3013, 3025, 3029, 3033, 3036, 3052, 3066, 3074, 3080, 3087, 3098, 3107, 3113, 3127, 3144, 3152, 3165, 3504, 3520
Zero-point energy: 1043.1 kJ/mol
Entropy at 298.15 K (vibrations below 60 cm^-1 counted as 60): 593.6 J/(mol K)
Rotational constants (GHz): 0.591, 0.134, 0.130

46
O=C([C@@H]1CC[C@@H]2CCOCS[C@@H]2C1)[C@@]12NCN[C@H]1COCO2 C15H24N2O4S
H 2.38 -2.12 -2.17
H -0.97 -2.51 0.96
H 1.41 1.01 1.71
H 1.99 0.69 -2.62
S -0.24 2.56 2.39
C 0.18 -0.14 -2.54
N 1.59 -0.14 -2.19
H 0.73 0.03 -4.54
H -1.16 -1.05 -5.61
H 0.74 -1.00 2.55
C -0.26 0.77 0.37
H -1.71 -1.58 3.00
H -2.33 0.42 -2.54
H 2.03 2.67 3.12
N 1.08 -1.87 -3.82
H -2.26 -1.48 0.40
C 1.15 0.83 4.76
C -1.28 -1.47 0.88
H -0.95 0.64 4.46
C 0.32 0.94 1.79
H 1.01 3.96 3.81
C 0.20 -0.73 -3.95
C 1.07 2.89 3.60
O -0.39 1.14 -2.57
H -2.12 -0.04 2.29
H 1.33 0.53 5.79
H 2.06 0.61 4.18
C -1.69 1.05 -3.17
H -1.28 1.17 0.34
H 3.02 -1.07 -3.44
C -0.53 -1.02 -1.47
C -0.29 -0.71 -0.01
C -1.37 -0.84 2.27
O 0.96 2.24 4.83
C -0.04 -0.24 2.71
O -1.67 0.55 -4.48
C -0.05 0.07 4.20
H -2.06 2.06 -3.22
H 0.73 -1.09 0.15
H 0.33 1.36 -0.32
C -1.18 -0.80 -4.55
C 2.12 -1.35 -2.89
H -1.84 -1.48 -4.02
O -1.21 -1.97 -1.81
H 0.58 -2.62 -3.35
H -0.12 -0.88 4.73